**Isomers of C9H11FO3 (calculated, isolated molecules, 298.15 K, ±0.6 kcal/mol)**

{"isomer": "OCC(O)(O)Cc1ccc(F)cc1", "relative_enthalpy_kcal_per_mol": 0.0}
{"isomer": "COc1ccc(C(O)(O)CF)cc1", "relative_enthalpy_kcal_per_mol": 12.5}
{"isomer": "CC(=O)O[C@H](CCF)c1ccco1", "relative_enthalpy_kcal_per_mol": 13.4}